## Electron affinities of radicals (computed, isolated molecules, 298.15 K, from a machine-learned potential, ±1.8 kJ/mol)

radical: anion, electron affinity (kJ/mol)
CSCC=CC[O]: CSCC=CC[O-], 208.6